Computed proton affinities (isolated molecules, 298.15 K, machine-learned potential, ±0.5 kcal/mol):

Fc1cncc(Br)c1:

ion formed,atom,proton affinity (kcal/mol)
Fc1c[nH+]cc(Br)c1,N,211.1

Fc1cncc(Cl)c1:

ion formed,atom,proton affinity (kcal/mol)
Fc1c[nH+]cc(Cl)c1,N,210.5

N#Cc1cncc(N)c1:

ion formed,atom,proton affinity (kcal/mol)
N#Cc1c[nH+]cc(N)c1,N,215.6
N#Cc1cncc([NH3+])c1,N,193.1
[NH+]#Cc1cncc(N)c1,N,192.9

N#Cc1cncc(O)c1:

ion formed,atom,proton affinity (kcal/mol)
N#Cc1c[nH+]cc(O)c1,N,209.7
[NH+]#Cc1cncc(O)c1,N,189.4
N#Cc1cncc([OH2+])c1,O,160.2

NCc1cncc(N)c1:

ion formed,atom,proton affinity (kcal/mol)
NCc1c[nH+]cc(N)c1,N,233.2
Nc1cncc(C[NH3+])c1,N,218.9
NCc1cncc([NH3+])c1,N,208.5

NCc1cncc(O)c1:

ion formed,atom,proton affinity (kcal/mol)
NCc1c[nH+]cc(O)c1,N,228.3
[NH3+]Cc1cncc(O)c1,N,216.4
NCc1cncc([OH2+])c1,O,176.0